## Conformers (computed, isolated molecules, atoms numbered as in the SMILES, hydrogens last, ±0.1 kcal/mol)

### CN(C)[C@](C)(CO)[C@]1(/N=N/c2nnsn2)CNCS1

{"conformer": "1", "shape": "C1-N2-C4-C5 60°; N2-C4-C6-O7 -51°; C4-C6-O7-H31 35°; N2-C4-C8-N9 165°; C4-C8-N9-N10 -137°; hydrogen bond O7-H···N2 2.17 Å", "relative_energy_kcal_per_mol": 0.00}
{"conformer": "2", "shape": "C1-N2-C4-C5 -168°; N2-C4-C6-O7 -47°; C4-C6-O7-H31 -67°; N2-C4-C8-N9 81°; C4-C8-N9-N10 -140°; hydrogen bond O7-H···N9 2.12 Å", "relative_energy_kcal_per_mol": 1.36}
{"conformer": "3", "shape": "C1-N2-C4-C5 -38°; N2-C4-C6-O7 178°; C4-C6-O7-H31 176°; N2-C4-C8-N9 -38°; C4-C8-N9-N10 -127°", "relative_energy_kcal_per_mol": 2.40}
{"conformer": "4", "shape": "C1-N2-C4-C5 152°; N2-C4-C6-O7 175°; C4-C6-O7-H31 77°; N2-C4-C8-N9 70°; C4-C8-N9-N10 161°", "relative_energy_kcal_per_mol": 4.52}
{"conformer": "5", "shape": "C1-N2-C4-C5 92°; N2-C4-C6-O7 78°; C4-C6-O7-H31 73°; N2-C4-C8-N9 -63°; C4-C8-N9-N10 152°", "relative_energy_kcal_per_mol": 5.66}

### CN(C)[C@](C)(CSCNO)N1CC[C@H]2CS[C@H](CO)CC[C@@]21C#N

{"conformer": "1", "shape": "C1-N2-C4-C5 -56°; N2-C4-C6-S7 85°; C4-C6-S7-C8 116°; C6-S7-C8-N9 -70°; S7-C8-N9-O10 171°; hydrogen bond O10-H···N24 2.11 Å", "relative_energy_kcal_per_mol": 0.00}
{"conformer": "2", "shape": "C1-N2-C4-C5 -39°; N2-C4-C6-S7 -178°; C4-C6-S7-C8 97°; C6-S7-C8-N9 64°; S7-C8-N9-O10 78°", "relative_energy_kcal_per_mol": 2.06}
{"conformer": "3", "shape": "C1-N2-C4-C5 -57°; N2-C4-C6-S7 -48°; C4-C6-S7-C8 -109°; C6-S7-C8-N9 -60°; S7-C8-N9-O10 173°; hydrogen bond O10-H···N24 2.19 Å", "relative_energy_kcal_per_mol": 3.21}
{"conformer": "4", "shape": "C1-N2-C4-C5 -62°; N2-C4-C6-S7 105°; C4-C6-S7-C8 170°; C6-S7-C8-N9 -59°; S7-C8-N9-O10 -76°; hydrogen bond O10-H···N24 1.99 Å", "relative_energy_kcal_per_mol": 3.71}
{"conformer": "5", "shape": "C1-N2-C4-C5 -49°; N2-C4-C6-S7 -158°; C4-C6-S7-C8 -165°; C6-S7-C8-N9 -143°; S7-C8-N9-O10 80°", "relative_energy_kcal_per_mol": 3.77}

### CN(C)[C@](C)(CSCNO)N1CC[C@H]2CS[C@@H](CO)CC[C@@]21C#N

{"conformer": "1", "shape": "C1-N2-C4-C5 89°; N2-C4-C6-S7 175°; C4-C6-S7-C8 103°; C6-S7-C8-N9 -87°; S7-C8-N9-O10 157°; hydrogen bond N9-H···N11 2.17 Å", "relative_energy_kcal_per_mol": 0.00}
{"conformer": "2", "shape": "C1-N2-C4-C5 156°; N2-C4-C6-S7 64°; C4-C6-S7-C8 -160°; C6-S7-C8-N9 -68°; S7-C8-N9-O10 -55°", "relative_energy_kcal_per_mol": 1.86}
{"conformer": "3", "shape": "C1-N2-C4-C5 156°; N2-C4-C6-S7 65°; C4-C6-S7-C8 -158°; C6-S7-C8-N9 -80°; S7-C8-N9-O10 64°", "relative_energy_kcal_per_mol": 1.90}
{"conformer": "4", "shape": "C1-N2-C4-C5 30°; N2-C4-C6-S7 159°; C4-C6-S7-C8 -96°; C6-S7-C8-N9 -63°; S7-C8-N9-O10 -78°", "relative_energy_kcal_per_mol": 2.80}
{"conformer": "5", "shape": "C1-N2-C4-C5 171°; N2-C4-C6-S7 72°; C4-C6-S7-C8 -78°; C6-S7-C8-N9 83°; S7-C8-N9-O10 59°; hydrogen bond N9-H···N2 2.05 Å", "relative_energy_kcal_per_mol": 2.95}

### CN(C)[C@](C)(Cl)[P@](C)c1c[nH]c(C#C[C@H]2NCC[C@@H](NO)N2)n1

{"conformer": "1", "shape": "C1-N2-C4-C5 173°; N2-C4-P7-C8 -77°; C4-P7-C9-C10 -105°; C18-C19-N20-O21 -167°; C19-N20-O21-H46 -132°", "relative_energy_kcal_per_mol": 0.00}
{"conformer": "2", "shape": "C1-N2-C4-C5 42°; N2-C4-P7-C8 -75°; C4-P7-C9-C10 -99°; C18-C19-N20-O21 -74°; C19-N20-O21-H46 127°", "relative_energy_kcal_per_mol": 0.04}
{"conformer": "3", "shape": "C1-N2-C4-C5 174°; N2-C4-P7-C8 -75°; C4-P7-C9-C10 -103°; C18-C19-N20-O21 -56°; C19-N20-O21-H46 -124°", "relative_energy_kcal_per_mol": 0.56}
{"conformer": "4", "shape": "C1-N2-C4-C5 47°; N2-C4-P7-C8 -96°; C4-P7-C9-C10 -112°; C18-C19-N20-O21 -159°; C19-N20-O21-H46 -98°; C14 on C15 equatorial; N20 on C19 equatorial", "relative_energy_kcal_per_mol": 1.67}

### CN(C)[C@](C)(Cl)[P@](C)c1c[nH]c(C#C[C@@H]2NCC[C@@H](NO)N2)n1

{"conformer": "1", "shape": "C1-N2-C4-C5 173°; N2-C4-P7-C8 -76°; C4-P7-C9-C10 -101°; C18-C19-N20-O21 -71°; C19-N20-O21-H46 125°; C14 on C15 axial; N20 on C19 equatorial", "relative_energy_kcal_per_mol": 0.00}
{"conformer": "2", "shape": "C1-N2-C4-C5 172°; N2-C4-P7-C8 -75°; C4-P7-C9-C10 89°; C18-C19-N20-O21 -71°; C19-N20-O21-H46 126°; C14 on C15 axial; N20 on C19 equatorial", "relative_energy_kcal_per_mol": 4.11}
{"conformer": "3", "shape": "C1-N2-C4-C5 -178°; N2-C4-P7-C8 72°; C4-P7-C9-C10 -18°; C18-C19-N20-O21 -70°; C19-N20-O21-H46 125°; C14 on C15 axial; N20 on C19 equatorial", "relative_energy_kcal_per_mol": 5.29}
{"conformer": "4", "shape": "C1-N2-C4-C5 172°; N2-C4-P7-C8 -75°; C4-P7-C9-C10 90°; C18-C19-N20-O21 -171°; C19-N20-O21-H46 -126°; C14 on C15 axial; N20 on C19 equatorial", "relative_energy_kcal_per_mol": 5.67}

### CN(C)[C@](C)(Cl)[P@@](C)c1c[nH]c(C#C[C@H]2NCC[C@H](NO)N2)n1

{"conformer": "1", "shape": "C1-N2-C4-C5 172°; N2-C4-P7-C8 -173°; C4-P7-C9-C10 108°; C18-C19-N20-O21 71°; C19-N20-O21-H46 -124°; C14 on C15 axial; N20 on C19 equatorial", "relative_energy_kcal_per_mol": 0.00}
{"conformer": "2", "shape": "C1-N2-C4-C5 52°; N2-C4-P7-C8 89°; C4-P7-C9-C10 -84°; C18-C19-N20-O21 -178°; C19-N20-O21-H46 -122°; C14 on C15 axial; N20 on C19 equatorial", "relative_energy_kcal_per_mol": 2.03}
{"conformer": "3", "shape": "C1-N2-C4-C5 52°; N2-C4-P7-C8 100°; C4-P7-C9-C10 109°; C18-C19-N20-O21 -178°; C19-N20-O21-H46 -121°; C14 on C15 axial; N20 on C19 equatorial", "relative_energy_kcal_per_mol": 2.20}
{"conformer": "4", "shape": "C1-N2-C4-C5 174°; N2-C4-P7-C8 -171°; C4-P7-C9-C10 113°; C18-C19-N20-O21 59°; C19-N20-O21-H46 123°; C14 on C15 equatorial; N20 on C19 axial", "relative_energy_kcal_per_mol": 5.24}
{"conformer": "5", "shape": "C1-N2-C4-C5 -176°; N2-C4-P7-C8 87°; C4-P7-C9-C10 -88°; C18-C19-N20-O21 -178°; C19-N20-O21-H46 -123°; C14 on C15 axial; N20 on C19 equatorial", "relative_energy_kcal_per_mol": 5.62}